Tautomeric equilibria, calculated (gas phase, 298.15 K, machine-learned potential, ±3 kJ/mol):

tautomer A	tautomer B	ΔH (A to B) (kJ/mol)	ΔG (A to B) (kJ/mol)
N=C(CC=C(O)O)OCc1ccncc1	N=C(CCC(=O)O)OCc1ccncc1	-98	-96
O=S(=O)(C=C(O)NC1CCCCC1)c1cscn1	O=C(CS(=O)(=O)c1cscn1)NC1CCCCC1	-66	-67
O=S(=O)(CC(O)=NC1CCCCC1)c1cscn1	O=C(CS(=O)(=O)c1cscn1)NC1CCCCC1	-63	-63